## Conformers, calculated (isolated molecules, atoms numbered as in the SMILES, hydrogens last, ±0.004 eV)

### C[C@@H]1C[C@@H](F)C[C@H](OC(=O)c2nnns2)C[C@@H]1CCO

{"conformer": "1", "shape": "C6-C7-O8-C9 82°; C7-O8-C9-O10 1°; O8-C9-C11-N12 3°; C16-C17-C18-C19 57°; C17-C18-C19-O20 54°", "energy_above_the_lowest_ev": 0.000}
{"conformer": "2", "shape": "C6-C7-O8-C9 160°; C7-O8-C9-O10 0°; O8-C9-C11-N12 0°; C16-C17-C18-C19 55°; C17-C18-C19-O20 176°", "energy_above_the_lowest_ev": 0.026}
{"conformer": "3", "shape": "C6-C7-O8-C9 81°; C7-O8-C9-O10 1°; O8-C9-C11-N12 176°; C16-C17-C18-C19 61°; C17-C18-C19-O20 180°", "energy_above_the_lowest_ev": 0.060}
{"conformer": "4", "shape": "C6-C7-O8-C9 84°; C7-O8-C9-O10 1°; O8-C9-C11-N12 1°; C16-C17-C18-C19 56°; C17-C18-C19-O20 172°", "energy_above_the_lowest_ev": 0.067}
{"conformer": "5", "shape": "C6-C7-O8-C9 160°; C7-O8-C9-O10 0°; O8-C9-C11-N12 179°; C16-C17-C18-C19 56°; C17-C18-C19-O20 171°", "energy_above_the_lowest_ev": 0.077}

### C[C@@H]1C[C@@H](F)C[C@H](OC(=O)c2nnns2)C[C@H]1CCO

{"conformer": "1", "shape": "C6-C7-O8-C9 164°; C7-O8-C9-O10 -5°; O8-C9-C11-N12 -1°; C16-C17-C18-C19 -68°; C17-C18-C19-O20 -53°", "energy_above_the_lowest_ev": 0.000}
{"conformer": "2", "shape": "C6-C7-O8-C9 83°; C7-O8-C9-O10 1°; O8-C9-C11-N12 1°; C16-C17-C18-C19 -79°; C17-C18-C19-O20 179°", "energy_above_the_lowest_ev": 0.152}
{"conformer": "3", "shape": "C6-C7-O8-C9 154°; C7-O8-C9-O10 -2°; O8-C9-C11-N12 -5°; C16-C17-C18-C19 -56°; C17-C18-C19-O20 -54°", "energy_above_the_lowest_ev": 0.192}
{"conformer": "4", "shape": "C6-C7-O8-C9 156°; C7-O8-C9-O10 -2°; O8-C9-C11-N12 -6°; C16-C17-C18-C19 -178°; C17-C18-C19-O20 52°", "energy_above_the_lowest_ev": 0.192}
{"conformer": "5", "shape": "C6-C7-O8-C9 157°; C7-O8-C9-O10 -1°; O8-C9-C11-N12 -2°; C16-C17-C18-C19 -52°; C17-C18-C19-O20 82°", "energy_above_the_lowest_ev": 0.194}

### C[C@@H]1C[C@H](F)C[C@@H](OC(=O)c2nnns2)C[C@H]1CCO

{"conformer": "1", "shape": "C6-C7-O8-C9 -159°; C7-O8-C9-O10 0°; O8-C9-C11-N12 1°; C16-C17-C18-C19 -83°; C17-C18-C19-O20 -69°", "energy_above_the_lowest_ev": 0.000}
{"conformer": "2", "shape": "C6-C7-O8-C9 -156°; C7-O8-C9-O10 0°; O8-C9-C11-N12 -180°; C16-C17-C18-C19 -64°; C17-C18-C19-O20 -58°", "energy_above_the_lowest_ev": 0.005}
{"conformer": "3", "shape": "C6-C7-O8-C9 -155°; C7-O8-C9-O10 1°; O8-C9-C11-N12 -1°; C16-C17-C18-C19 78°; C17-C18-C19-O20 -55°", "energy_above_the_lowest_ev": 0.037}
{"conformer": "4", "shape": "C6-C7-O8-C9 -155°; C7-O8-C9-O10 1°; O8-C9-C11-N12 4°; C16-C17-C18-C19 -70°; C17-C18-C19-O20 179°", "energy_above_the_lowest_ev": 0.039}
{"conformer": "5", "shape": "C6-C7-O8-C9 -155°; C7-O8-C9-O10 1°; O8-C9-C11-N12 -179°; C16-C17-C18-C19 55°; C17-C18-C19-O20 65°", "energy_above_the_lowest_ev": 0.052}

### C[C@@H]1C[C@@H](F)C[C@@H](S)S1

{"conformer": "1", "shape": "C6-C7-S8-H20 46°; C1 on C2 equatorial; F5 on C4 axial; S8 on C7 axial", "energy_above_the_lowest_ev": 0.000}
{"conformer": "2", "shape": "C6-C7-S8-H20 65°", "energy_above_the_lowest_ev": 0.114}
{"conformer": "3", "shape": "C6-C7-S8-H20 -179°", "energy_above_the_lowest_ev": 0.153}
{"conformer": "4", "shape": "C6-C7-S8-H20 178°", "energy_above_the_lowest_ev": 0.164}

### C[C@@H]1C[C@H](F)C[C@@H](S)S1

{"conformer": "1", "shape": "C6-C7-S8-H20 177°; C1 on C2 equatorial; F5 on C4 equatorial; S8 on C7 axial", "energy_above_the_lowest_ev": 0.000}
{"conformer": "2", "shape": "C6-C7-S8-H20 -47°; C1 on C2 equatorial; F5 on C4 equatorial; S8 on C7 axial", "energy_above_the_lowest_ev": 0.017}
{"conformer": "3", "shape": "C6-C7-S8-H20 63°; C1 on C2 axial; F5 on C4 axial; S8 on C7 equatorial", "energy_above_the_lowest_ev": 0.057}
{"conformer": "4", "shape": "C6-C7-S8-H20 -67°; C1 on C2 axial; F5 on C4 axial; S8 on C7 equatorial", "energy_above_the_lowest_ev": 0.138}
{"conformer": "5", "shape": "C6-C7-S8-H20 66°", "energy_above_the_lowest_ev": 0.173}

### C[C@@H]1C[C@@H](F)C[C@@]2(C)CC[C@H](Sc3ncno3)C[C@H]12

{"conformer": "1", "shape": "C10-C11-S12-C13 161°; C11-S12-C13-N14 -5°; C1 on C2 axial; F5 on C4 equatorial; C8 on C7 axial; C9 on C7 equatorial; C18 on C19 equatorial; C6 on C7 equatorial; C8 on C7 axial; S12 on C11 equatorial; C2 on C19 equatorial", "energy_above_the_lowest_ev": 0.000}
{"conformer": "2", "shape": "C10-C11-S12-C13 76°; C11-S12-C13-N14 5°; C1 on C2 axial; F5 on C4 equatorial; C8 on C7 axial; C9 on C7 equatorial; C18 on C19 equatorial; C6 on C7 equatorial; C8 on C7 axial; S12 on C11 equatorial; C2 on C19 equatorial", "energy_above_the_lowest_ev": 0.007}
{"conformer": "3", "shape": "C10-C11-S12-C13 -66°; C11-S12-C13-N14 2°; C1 on C2 axial; F5 on C4 equatorial; C8 on C7 axial; C9 on C7 equatorial; C18 on C19 equatorial; C6 on C7 equatorial; C8 on C7 axial; S12 on C11 equatorial; C2 on C19 equatorial", "energy_above_the_lowest_ev": 0.016}
{"conformer": "4", "shape": "C10-C11-S12-C13 168°; C11-S12-C13-N14 169°; C1 on C2 axial; F5 on C4 equatorial; C8 on C7 axial; C9 on C7 equatorial; C18 on C19 equatorial; C6 on C7 equatorial; C8 on C7 axial; S12 on C11 equatorial; C2 on C19 equatorial", "energy_above_the_lowest_ev": 0.048}
{"conformer": "5", "shape": "C10-C11-S12-C13 73°; C11-S12-C13-N14 -172°; C1 on C2 axial; F5 on C4 equatorial; C8 on C7 axial; C9 on C7 equatorial; C18 on C19 equatorial; C6 on C7 equatorial; C8 on C7 axial; S12 on C11 equatorial; C2 on C19 equatorial", "energy_above_the_lowest_ev": 0.054}